# Computed isomers of C11H14 (gas phase, 298.15 K, ±2 kJ/mol)

isomer: ΔH relative to the lowest isomer listed (kJ/mol)
CC#C[C@H]1[C@@H]2[C@@H](C3CCC3)[C@H]12: 303.3
C#C[C@@H]1C=CCC[C@H]1CC=C: 121.2
C#C[C@@H]1CCC=C[C@H]1CC=C: 118.1
C#CC[C@@H]1C=CCC[C@H]1C=C: 116.9
C#CC[C@@H]1CCC=C[C@H]1C=C: 116.4
C=C[C@@H]1CCC=C[C@@H]1C#CC: 108.6
C=C[C@@H]1C=CCC[C@H]1C#CC: 105.6
C=C[C@H]1C=C[C@H](C2CC2)C=C1: 92.3
C1=C[C@@H]2[C@H](C=C1)[C@H]2C1CCC1: 80.5
C=CC[C@H]1C=C[C@H](C=C)C=C1: 68.4
C1=CC=CC(C2CCC2)C=C1: 58.9
CC(C)[C@@H]1C=CC2=CC=C[C@H]21: 0.0